## Conformers of O=C/C=C(\O)C[SiH3] (computed, gas phase, atoms numbered as in the SMILES, hydrogens last, machine-learned potential, ±0.1 kcal/mol)

conformer: shape | ΔE (kcal/mol)
1: O1-C2-C3-C4 0°; C3-C4-O5-H10 0°; C3-C4-C6-Si7 104°; hydrogen bond O5-H···O1 1.64 Å | 0.00
2: O1-C2-C3-C4 0°; C3-C4-O5-H10 0°; C3-C4-C6-Si7 0°; hydrogen bond O5-H···O1 1.66 Å | 2.02

15
O=C/C=C(\O)C[SiH3] conformer 1, 0.00 kcal/mol
O 2.4978 0.3737 -1.7644
C 2.2381 1.1162 -0.8088
C 1.2251 0.8399 0.1637
C 0.4742 -0.2984 0.0667
O 0.6572 -1.1709 -0.9120
C -0.6285 -0.6522 0.9926
Si -2.3242 -0.3599 0.2154
H 2.8121 2.0441 -0.6893
H 1.0567 1.5307 0.9736
H 1.3959 -0.8079 -1.4724
H -0.5543 -1.7100 1.2497
H -0.5553 -0.0645 1.9064
H -2.4361 1.0562 -0.1803
H -3.3563 -0.6735 1.2215
H -2.5024 -1.2237 -0.9626

15
O=C/C=C(\O)C[SiH3] conformer 2, 2.02 kcal/mol
O -2.9047 0.5640 -1.2351
C -2.5156 -0.0223 -0.2203
C -1.1339 -0.1573 0.1465
C -0.1540 0.3771 -0.6388
O -0.4410 1.0318 -1.7546
C 1.3107 0.3010 -0.3624
Si 1.8630 -0.6023 1.1862
H -3.2588 -0.4724 0.4506
H -0.8852 -0.6875 1.0520
H -1.4298 1.0222 -1.8415
H 1.6954 1.3244 -0.3347
H 1.7872 -0.1593 -1.2326
H 1.3067 0.0419 2.3910
H 1.4247 -2.0104 1.1518
H 3.3352 -0.5509 1.2419